## Conformers of N#Cc1ccc(C[P@@H]F)cc1, computed (isolated molecules, atoms numbered as in the SMILES, hydrogens last, ±0.1 kcal/mol)

| conformer | shape | relative energy (kcal/mol) |
| --- | --- | --- |
| 1 | C5-C6-C7-P8 83°; C6-C7-P8-F9 -53° | 0.00 |
| 2 | C5-C6-C7-P8 93°; C6-C7-P8-F9 -164° | 0.02 |